Calculated enthalpies of isomers (isolated molecules, 298.15 K)

C11H16OS (±0.2 kcal/mol):

isomer,ΔH relative to the lowest isomer listed (kcal/mol)
CC(C)(C)[C@@H](O)/C=C/c1cccs1,0.0
CC(C)(C)[C@@H](O)/C=C\c1cccs1,3.2

C8H13NO (±0.2 kcal/mol):

isomer,ΔH relative to the lowest isomer listed (kcal/mol)
CC/C=C\C=C/NC(C)=O,1.6
CC/C=C/C=C\NC(C)=O,0.5
CC/C=C/C=C/NC(C)=O,0.0
CC/C=C\C=C\NC(C)=O,1.1

C7H7F3O5 (±0.2 kcal/mol):

isomer,ΔH relative to the lowest isomer listed (kcal/mol)
CC(=O)O/C(O)=C\C(=O)COC(F)(F)F,8.8
CC(=O)O/C(O)=C/C(=O)COC(F)(F)F,0.0

C16H15FN4O (±0.3 kcal/mol):

isomer,ΔH relative to the lowest isomer listed (kcal/mol)
N[C@@H](/C(Cc1cccc2ccccc12)=N\O)n1ccnc1F,2.1
N[C@@H](/C(Cc1cccc2ccccc12)=N/O)n1ccnc1F,0.0

C15H19NO4 (±0.9 kcal/mol):

isomer,ΔH relative to the lowest isomer listed (kcal/mol)
O=C(O)[C@@H]1CCC[C@@H]1COCc1ccc(C#CCO)[nH]1,49.4
COC(=O)[C@@]1(NC(=O)c2ccccc2)C[C@H](C)CCO1,0.0

C9H10ClN (±0.5 kcal/mol):

isomer,ΔH relative to the lowest isomer listed (kcal/mol)
Nc1ccc(C/C=C\Cl)cc1,3.1
NC/C=C/c1ccc(Cl)cc1,6.2
Nc1ccc(/C=C/CCl)cc1,0.0